Geometry and vibrations (computed, isolated molecules, Å, at the energy minimum):

C=CC[C@H](CC(C)C)N=O, C8H15NO:

25
C=CC[C@H](CC(C)C)N=O C8H15NO
H 1.663 -1.110 2.539
C -0.255 -0.613 1.648
C 1.612 1.748 -2.544
H 0.411 -0.688 3.710
H 2.487 1.112 -2.558
H -1.150 1.343 1.870
C -1.445 0.293 1.943
H -1.815 0.121 2.954
H -1.499 0.060 -0.803
H 1.227 -0.974 0.127
H -0.465 1.905 -2.387
C 0.098 -0.221 -2.243
C 0.359 -0.327 0.278
H 1.178 0.574 2.746
H -0.568 -0.547 -3.047
C 0.812 -0.455 2.724
H -0.601 -1.651 1.661
H 1.767 2.811 -2.659
C -0.581 -0.522 -0.903
H 1.018 -0.802 -2.321
N -0.951 -1.961 -0.940
H 0.724 0.704 0.252
C 0.391 1.238 -2.399
O -2.142 -2.160 -0.903
H -2.273 0.124 1.256

Harmonic vibrations (cm^-1): 29, 52, 68, 72, 95, 165, 210, 233, 251, 317, 337, 362, 410, 422, 430, 478, 583, 670, 817, 835, 897, 933, 934, 941, 973, 980, 993, 1017, 1036, 1092, 1099, 1167, 1192, 1206, 1237, 1276, 1297, 1320, 1327, 1360, 1364, 1382, 1403, 1408, 1424, 1459, 1476, 1491, 1495, 1502, 1512, 1520, 1584, 1695, 3021, 3025, 3026, 3031, 3032, 3058, 3075, 3089, 3098, 3104, 3113, 3116, 3142, 3150, 3239
Zero-point energy: 5.960 eV
Entropy at 298.15 K (vibrations below 60 cm^-1 counted as 60): 459.6 J/(mol K)
Rotational constants (GHz): 1.449, 0.875, 0.634

C=CC[C@H](CC(F)(F)F)N=O, C6H8F3NO:

19
C=CC[C@H](CC(F)(F)F)N=O C6H8F3NO
H -0.966 -1.064 -0.327
C 1.484 -0.224 0.058
H -1.382 0.647 -0.401
C 1.438 0.323 -1.334
C 0.272 0.197 0.903
H 2.383 0.125 0.570
O -0.344 2.393 0.686
C -2.140 -0.385 1.277
F -3.323 -0.596 0.694
H 1.520 -1.313 0.031
H 1.298 -1.513 -2.359
C 1.339 -0.433 -2.426
F -2.283 0.650 2.114
H 1.307 0.005 -3.413
F -1.876 -1.462 2.036
H 0.376 -0.260 1.889
H 1.480 1.402 -1.438
C -1.057 -0.152 0.262
N 0.475 1.662 1.179

Harmonic vibrations (cm^-1): 41, 62, 74, 80, 94, 157, 222, 267, 304, 376, 398, 418, 498, 534, 557, 643, 655, 730, 814, 858, 886, 905, 948, 952, 1019, 1034, 1084, 1130, 1179, 1194, 1235, 1259, 1286, 1310, 1328, 1352, 1372, 1432, 1460, 1466, 1485, 1608, 1695, 3048, 3074, 3089, 3100, 3143, 3144, 3156, 3239
Zero-point energy: 3.806 eV
Entropy at 298.15 K (vibrations below 60 cm^-1 counted as 60): 447.3 J/(mol K)
Rotational constants (GHz): 1.638, 0.699, 0.599

C=CC[C@H](CC1CC1)N=O, C8H13NO:

23
C=CC[C@H](CC1CC1)N=O C8H13NO
H -2.187 1.634 1.291
C -2.559 -1.561 1.302
H -2.858 -0.232 -0.282
C 0.683 -0.049 0.337
H -1.207 0.503 2.221
H -3.164 -2.343 0.867
C 2.533 -1.001 -1.206
H -0.704 1.254 -0.713
H 1.087 -0.114 1.351
N 0.256 2.277 0.851
H -2.103 -1.758 2.263
C -0.375 1.045 0.308
O 0.211 3.222 0.101
H 2.233 -1.979 -0.859
H 1.976 0.367 -2.872
H 0.629 -0.726 -2.318
H 3.588 -0.893 -1.403
H 0.193 -1.002 0.125
H 2.364 1.083 -0.519
C -1.567 0.737 1.218
C 1.786 0.179 -0.660
C -2.387 -0.394 0.682
C 1.570 -0.248 -2.084

Harmonic vibrations (cm^-1): 34, 43, 73, 74, 88, 157, 220, 296, 333, 364, 410, 423, 473, 578, 671, 779, 802, 837, 854, 892, 934, 938, 942, 984, 1016, 1020, 1042, 1051, 1077, 1085, 1134, 1152, 1189, 1203, 1229, 1237, 1276, 1298, 1321, 1328, 1362, 1377, 1432, 1459, 1473, 1482, 1492, 1520, 1587, 1695, 3031, 3033, 3048, 3081, 3089, 3141, 3141, 3146, 3149, 3162, 3228, 3237, 3241
Zero-point energy: 5.360 eV
Entropy at 298.15 K (vibrations below 60 cm^-1 counted as 60): 442.7 J/(mol K)
Rotational constants (GHz): 1.465, 0.928, 0.631

C=CC[C@H](CCO)N=O, C6H11NO2:

20
C=CC[C@H](CCO)N=O C6H11NO2
H -1.092 1.560 -0.235
H 2.193 -0.093 2.781
H 0.801 -1.991 3.124
O 1.020 -1.969 -1.106
H 2.193 -1.280 1.469
H 1.814 1.089 0.696
C -0.469 0.962 -0.901
C 1.002 0.475 1.092
C 0.215 -0.122 -0.068
O 0.471 -1.242 2.629
N 1.206 -0.784 -0.956
C -1.304 0.403 -2.011
H -0.499 -0.870 0.280
H -3.186 0.147 -2.924
H -0.790 -0.183 -2.764
H 0.306 1.618 -1.306
H -3.168 1.152 -1.374
H 0.338 1.127 1.661
C -2.621 0.575 -2.109
C 1.569 -0.574 2.024

Harmonic vibrations (cm^-1): 25, 49, 64, 76, 139, 170, 236, 275, 323, 364, 393, 440, 513, 558, 668, 801, 853, 918, 941, 945, 982, 1021, 1048, 1084, 1088, 1124, 1152, 1205, 1252, 1268, 1286, 1317, 1328, 1360, 1364, 1394, 1455, 1459, 1467, 1482, 1534, 1587, 1696, 3016, 3030, 3044, 3058, 3082, 3090, 3102, 3143, 3156, 3238, 3866
Zero-point energy: 4.558 eV
Entropy at 298.15 K (vibrations below 60 cm^-1 counted as 60): 432.1 J/(mol K)
Rotational constants (GHz): 2.516, 0.896, 0.786